# Calculated proton affinities (gas phase, 298.15 K, ±2 kJ/mol)

## NS(=O)(=O)C1CNC1

{"ion_formed": "NS(=O)(=O)C1C[NH2+]C1", "atom": "N", "proton_affinity_kj_per_mol": 934}

## NS(=O)(=O)C1COCN1

{"ion_formed": "NS(=O)(=O)C1COC[NH2+]1", "atom": "N", "proton_affinity_kj_per_mol": 878}
{"ion_formed": "NS(=O)(=[OH+])C1COCN1", "atom": "O", "proton_affinity_kj_per_mol": 826}
{"ion_formed": "NS(=O)(=O)C1C[OH+]CN1", "atom": "O", "proton_affinity_kj_per_mol": 817}

## NS(=O)(=O)C1CSCN1

{"ion_formed": "NS(=O)(=O)C1CSC[NH2+]1", "atom": "N", "proton_affinity_kj_per_mol": 884}
{"ion_formed": "NS(=O)(=O)C1C[SH+]CN1", "atom": "S", "proton_affinity_kj_per_mol": 837}
{"ion_formed": "NS(=O)(=[OH+])C1CSCN1", "atom": "O", "proton_affinity_kj_per_mol": 826}

## NS(=O)(=O)C1NCCS1

{"ion_formed": "NS(=O)(=O)C1[NH2+]CCS1", "atom": "N", "proton_affinity_kj_per_mol": 890}
{"ion_formed": "NS(=O)(=O)C1NCC[SH+]1", "atom": "S", "proton_affinity_kj_per_mol": 824}
{"ion_formed": "NS(=O)(=[OH+])C1NCCS1", "atom": "O", "proton_affinity_kj_per_mol": 823}

## NS(=O)(=O)c1ccco1

{"ion_formed": "NS(=O)(=[OH+])c1ccco1", "atom": "O", "proton_affinity_kj_per_mol": 805}

## NS(=O)(=O)c1cccs1

{"ion_formed": "NS(=O)(=[OH+])c1cccs1", "atom": "O", "proton_affinity_kj_per_mol": 812}